Distorted molecules: calculated positions (Å) and forces (eV/Å, ±0.009); atoms in the order of the SMILES, hydrogens last

CC(=O)O[C@@H]1CC[C@@H]1c1ccco1

Energy above the relaxed shape: 1.398 eV

C1: at (1.906, 1.284, -2.116); force (-0.090, 0.477, 0.414)
C2: at (1.623, 1.213, -0.647); force (-1.096, 4.880, 4.678)
O3: at (1.413, 2.342, 0.231); force (1.255, -6.951, -5.262)
O4: at (1.566, -0.067, -0.229); force (0.009, 1.672, -0.148)
C5: at (1.158, -0.232, 1.123); force (-0.122, -0.067, 0.409)
C6: at (0.958, -1.687, 1.537); force (0.034, -0.030, -0.027)
C7: at (-0.325, -1.246, 2.282); force (-0.001, -0.015, 0.013)
C8: at (-0.332, 0.066, 1.452); force (-0.009, 0.005, -0.035)
C9: at (-1.210, 0.053, 0.261); force (-0.032, 0.022, -0.010)
C10: at (-1.779, 1.050, -0.465); force (0.000, 0.015, -0.002)
C11: at (-2.437, 0.425, -1.573); force (-0.001, -0.010, 0.014)
C12: at (-2.216, -0.904, -1.436); force (0.000, -0.011, -0.016)
O13: at (-1.469, -1.153, -0.326); force (0.023, -0.025, 0.005)
H14: at (2.788, 0.697, -2.356); force (0.033, -0.022, 0.075)
H15: at (1.062, 0.855, -2.653); force (-0.051, 0.003, 0.039)
H16: at (2.046, 2.318, -2.409); force (0.000, 0.001, -0.019)
H17: at (1.820, 0.329, 1.780); force (0.001, 0.026, -0.083)
H18: at (1.753, -2.158, 2.110); force (-0.007, 0.006, -0.015)
H19: at (0.715, -2.293, 0.667); force (-0.013, -0.010, 0.012)
H20: at (-0.145, -1.045, 3.336); force (0.000, 0.000, -0.021)
H21: at (-1.195, -1.888, 2.178); force (0.017, 0.011, -0.006)
H22: at (-0.496, 0.994, 1.992); force (0.038, 0.013, -0.019)
H23: at (-1.721, 2.100, -0.237); force (0.019, 0.003, -0.002)
H24: at (-3.002, 0.899, -2.355); force (-0.002, -0.001, 0.002)
H25: at (-2.512, -1.766, -2.004); force (-0.001, 0.007, 0.005)

Bond to hydrogen, length, relaxed length, force on H away from its neighbour:
C1–H14 1.086 1.086 0.022
C1–H15 1.088 1.088 0.019
C1–H16 1.084 1.084 0.006
C5–H17 1.088 1.088 -0.036
C6–H18 1.087 1.087 -0.016
C6–H19 1.088 1.088 -0.001
C7–H20 1.088 1.088 -0.020
C7–H21 1.086 1.086 -0.020
C8–H22 1.086 1.086 -0.004
C10–H23 1.076 1.076 0.004
C11–H24 1.075 1.075 -0.001
C12–H25 1.074 1.074 -0.008

C#C[C@@H]1COC(=O)[C@@H]1c1ccc(C(F)(F)F)cc1

Energy above the relaxed shape: 2.750 eV

C1: at (1.341, -0.101, 2.971); force (1.925, 0.188, 0.830)
C2: at (0.197, -0.136, 2.631); force (-2.986, 0.404, -0.223)
C3: at (-1.294, -0.142, 2.285); force (6.717, -4.597, -4.864)
C4: at (-1.691, -1.612, 1.979); force (0.849, -0.504, -1.324)
O5: at (-2.841, -1.457, 1.170); force (-0.978, 0.534, -0.499)
C6: at (-2.820, -0.181, 0.462); force (5.994, -5.252, 6.048)
O7: at (-3.634, 0.078, -0.239); force (-6.398, 2.635, -5.653)
C8: at (-1.544, 0.410, 0.890); force (-1.264, 6.611, 1.833)
C9: at (-0.468, 0.456, -0.141); force (-1.770, -1.447, -0.412)
C10: at (0.465, 1.453, -0.214); force (-0.213, 1.945, 2.634)
C11: at (1.483, 1.418, -1.101); force (0.057, 0.760, -0.268)
C12: at (1.502, 0.400, -2.021); force (2.499, 1.376, -0.536)
C13: at (2.611, 0.410, -3.045); force (0.672, -1.897, 5.849)
F14: at (2.375, -0.375, -3.985); force (-0.934, -1.703, -4.177)
F15: at (2.972, 1.575, -3.340); force (0.398, 3.695, -2.242)
F16: at (3.741, -0.109, -2.451); force (0.330, -0.418, 0.466)
C17: at (0.666, -0.620, -1.956); force (-4.156, -0.297, 0.881)
C18: at (-0.502, -0.521, -1.111); force (2.345, -1.633, -0.238)
H19: at (2.350, -0.015, 3.366); force (-0.779, -0.174, -0.493)
H20: at (-1.830, 0.128, 3.037); force (-3.458, 2.551, 4.259)
H21: at (-0.911, -2.158, 1.348); force (-0.634, 0.826, 0.977)
H22: at (-1.918, -2.236, 2.832); force (-0.166, 0.120, 0.248)
H23: at (-1.884, 1.577, 1.131); force (0.956, -2.449, -0.907)
H24: at (0.347, 2.262, 0.551); force (0.490, -0.679, -0.847)
H25: at (2.222, 2.183, -1.137); force (0.298, 0.495, 0.012)
H26: at (0.727, -1.343, -2.691); force (-0.028, -1.629, -1.149)
H27: at (-1.208, -1.361, -1.059); force (0.237, 0.540, -0.201)

Bond to hydrogen, length, relaxed length, force on H away from its neighbour:
C1–H19 1.087 1.062 -0.916
C3–H20 0.962 1.092 5.971
C4–H21 1.142 1.090 -1.368
C4–H22 1.081 1.084 0.161
C8–H23 1.239 1.087 -2.745
C10–H24 1.120 1.081 -1.121
C11–H25 1.064 1.080 0.562
C17–H26 1.033 1.080 1.956
C18–H27 1.099 1.082 -0.575

C#CC/C(Cc1ccc([N+](=O)[O-])cc1)=N\C

Energy above the relaxed shape: 1.047 eV

C1: at (0.889, 1.239, 3.582); force (-0.014, 0.004, 0.025)
C2: at (1.251, 1.009, 2.456); force (0.014, -0.003, -0.024)
C3: at (1.688, 0.703, 1.095); force (0.017, -0.025, 0.010)
C4: at (1.513, -0.768, 0.747); force (-0.002, 0.023, 0.009)
C5: at (0.120, -1.323, 0.931); force (0.009, 0.006, -0.003)
C6: at (-0.853, -0.654, -0.005); force (0.019, -0.014, 0.004)
C7: at (-1.767, 0.293, 0.457); force (-0.037, 0.021, -0.027)
C8: at (-2.634, 0.933, -0.420); force (0.021, 0.012, 0.144)
C9: at (-2.568, 0.611, -1.765); force (-0.630, 0.592, 0.028)
N10: at (-3.478, 1.284, -2.699); force (-2.905, 2.870, 1.116)
O11: at (-3.391, 0.993, -3.883); force (-0.554, 0.751, 1.360)
O12: at (-4.425, 2.256, -2.146); force (4.075, -4.184, -2.423)
C13: at (-1.670, -0.322, -2.261); force (0.047, -0.062, -0.095)
C14: at (-0.813, -0.951, -1.370); force (-0.040, 0.042, -0.037)
N15: at (2.407, -1.536, 0.273); force (0.012, -0.003, -0.002)
C16: at (3.760, -1.035, 0.070); force (0.003, -0.019, -0.019)
H17: at (0.579, 1.452, 4.575); force (-0.001, 0.001, 0.001)
H18: at (2.721, 1.014, 0.964); force (-0.004, 0.003, 0.002)
H19: at (1.085, 1.286, 0.394); force (-0.008, 0.016, -0.017)
H20: at (-0.198, -1.167, 1.962); force (-0.005, -0.002, -0.002)
H21: at (0.168, -2.391, 0.734); force (-0.003, -0.015, -0.004)
H22: at (-1.797, 0.533, 1.511); force (-0.003, 0.003, 0.000)
H23: at (-3.347, 1.667, -0.080); force (-0.019, 0.004, -0.053)
H24: at (-1.656, -0.540, -3.317); force (0.027, -0.030, 0.000)
H25: at (-0.098, -1.677, -1.732); force (-0.006, -0.004, -0.011)
H26: at (4.405, -1.874, -0.175); force (-0.013, 0.009, -0.001)
H27: at (4.163, -0.544, 0.957); force (0.002, 0.009, 0.010)
H28: at (3.795, -0.330, -0.763); force (-0.004, -0.003, 0.011)

Bond to hydrogen, length, relaxed length, force on H away from its neighbour:
C1–H17 1.062 1.062 0.001
C3–H18 1.087 1.087 -0.003
C3–H19 1.093 1.093 0.024
C5–H20 1.090 1.090 -0.001
C5–H21 1.087 1.087 0.015
C7–H22 1.081 1.081 0.001
C8–H23 1.078 1.078 -0.001
C13–H24 1.078 1.078 0.006
C14–H25 1.081 1.081 0.002
C16–H26 1.086 1.086 -0.014
C16–H27 1.091 1.091 0.013
C16–H28 1.092 1.092 -0.010

CC[C@@H](CC#N)N=O

Energy above the relaxed shape: 0.391 eV

C1: at (0.510, -0.854, -1.848); force (0.004, -0.012, -0.034)
C2: at (0.429, -0.740, -0.333); force (0.038, -0.020, -0.055)
C3: at (-0.164, 0.586, 0.128); force (0.089, 0.544, -0.390)
C4: at (-0.352, 0.649, 1.646); force (0.042, 0.061, 0.023)
C5: at (-1.305, -0.359, 2.103); force (0.004, 0.001, -0.030)
N6: at (-2.061, -1.167, 2.435); force (-0.008, -0.010, 0.007)
N7: at (0.834, 1.644, -0.190); force (-1.418, 2.970, -3.797)
O8: at (0.470, 2.435, -1.192); force (1.248, -3.504, 4.188)
H9: at (1.149, -0.084, -2.277); force (-0.011, 0.003, 0.019)
H10: at (-0.478, -0.758, -2.297); force (0.010, 0.001, 0.007)
H11: at (0.916, -1.822, -2.134); force (-0.008, 0.005, 0.012)
H12: at (1.419, -0.850, 0.114); force (0.019, -0.007, 0.009)
H13: at (-0.196, -1.539, 0.070); force (-0.007, 0.021, 0.014)
H14: at (-1.093, 0.810, -0.398); force (-0.008, -0.044, 0.021)
H15: at (-0.715, 1.632, 1.944); force (0.007, -0.010, -0.005)
H16: at (0.605, 0.484, 2.139); force (-0.001, 0.001, 0.010)

Bond to hydrogen, length, relaxed length, force on H away from its neighbour:
C1–H9 1.089 1.089 -0.012
C1–H10 1.089 1.089 -0.012
C1–H11 1.088 1.088 -0.011
C2–H12 1.092 1.092 0.022
C2–H13 1.092 1.092 -0.006
C3–H14 1.091 1.091 -0.012
C4–H15 1.089 1.089 -0.013
C4–H16 1.089 1.089 0.003

Fc1ccc(CC#C[SiH3])cc1

Energy above the relaxed shape: 0.156 eV

F1: at (3.328, 2.975, 0.103); force (-0.001, -0.002, 0.001)
C2: at (2.273, 2.186, 0.367); force (0.007, 0.014, -0.013)
C3: at (2.492, 0.950, 0.945); force (-0.004, 0.015, -0.010)
C4: at (1.394, 0.143, 1.218); force (-0.007, -0.012, 0.013)
C5: at (0.102, 0.568, 0.919); force (0.073, 0.016, -0.003)
C6: at (-1.084, -0.326, 1.201); force (0.003, 0.015, 0.003)
C7: at (-1.402, -1.195, 0.069); force (-0.005, -0.016, -0.019)
C8: at (-1.651, -1.908, -0.882); force (0.002, 0.000, -0.003)
Si9: at (-2.020, -2.976, -2.305); force (-0.004, 0.003, 0.012)
C10: at (-0.080, 1.820, 0.335); force (3.472, -1.210, 0.846)
C11: at (1.005, 2.641, 0.053); force (0.081, -0.029, 0.028)
H12: at (3.500, 0.637, 1.174); force (0.001, -0.003, 0.001)
H13: at (1.548, -0.828, 1.667); force (0.004, -0.011, 0.006)
H14: at (-1.959, 0.281, 1.437); force (-0.006, 0.000, 0.005)
H15: at (-0.881, -0.945, 2.077); force (-0.002, 0.000, 0.000)
H16: at (-3.475, -3.185, -2.400); force (0.002, 0.000, -0.001)
H17: at (-1.352, -4.277, -2.133); force (0.000, 0.002, -0.003)
H18: at (-1.539, -2.338, -3.542); force (0.002, 0.000, 0.000)
H19: at (-0.999, 2.131, 0.114); force (-3.614, 1.225, -0.867)
H20: at (0.880, 3.615, -0.396); force (-0.005, -0.007, 0.000)

Bond to hydrogen, length, relaxed length, force on H away from its neighbour:
C3–H12 1.080 1.080 0.002
C4–H13 1.081 1.081 0.013
C6–H14 1.091 1.091 0.006
C6–H15 1.092 1.092 0.000
Si9–H16 1.473 1.473 -0.002
Si9–H17 1.473 1.473 -0.002
Si9–H18 1.473 1.473 0.001
C10–H19 0.995 1.082 3.913
C11–H20 1.080 1.080 -0.006

OB(O)COCc1ccco1

Energy above the relaxed shape: 7.923 eV

O1: at (-2.511, -0.568, -2.213); force (-0.756, 0.945, -1.368)
B2: at (-2.746, -0.150, -0.969); force (0.030, -0.951, 3.790)
O3: at (-4.033, 0.324, -0.383); force (10.560, -2.428, 14.183)
C4: at (-1.532, -0.486, 0.030); force (-1.339, 2.136, 0.221)
O5: at (-0.442, -1.117, -0.943); force (-7.805, 2.101, 1.071)
C6: at (0.480, -1.459, -0.156); force (9.651, -0.114, 5.330)
C7: at (1.433, -0.188, 0.138); force (-8.872, -9.278, 13.963)
C8: at (1.580, 0.400, 1.387); force (1.122, 1.152, 5.480)
C9: at (2.493, 1.635, 1.329); force (-3.708, -7.517, -8.203)
C10: at (2.689, 1.470, -0.108); force (0.794, 2.919, 4.510)
O11: at (2.000, 0.430, -0.615); force (9.111, 9.383, -13.768)
H12: at (-1.557, -0.704, -2.382); force (-0.895, -0.136, 0.390)
H13: at (-4.300, 0.367, -1.111); force (-8.893, 1.805, -17.216)
H14: at (-1.876, -1.033, 0.982); force (0.985, -0.517, -1.918)
H15: at (-1.279, 0.507, 0.599); force (0.802, -1.507, -1.617)
H16: at (0.593, -1.882, 0.979); force (-2.304, 0.729, -2.080)
H17: at (1.097, -2.200, -0.603); force (0.752, -0.697, -0.958)
H18: at (1.424, 0.079, 2.496); force (-0.624, -0.094, -2.505)
H19: at (2.794, 2.237, 2.063); force (1.243, 2.246, 2.301)
H20: at (3.284, 2.161, -0.639); force (0.147, -0.175, -1.606)

Bond to hydrogen, length, relaxed length, force on H away from its neighbour:
O1–H12 0.978 0.963 -0.921
O3–H13 0.777 0.960 19.296
C4–H14 1.151 1.097 -1.636
C4–H15 1.172 1.094 -1.889
C6–H16 1.217 1.095 -2.408
C6–H17 1.063 1.088 1.325
C8–H18 1.165 1.077 -2.275
C9–H19 0.996 1.075 3.429
C10–H20 1.055 1.074 0.776

C#CCN(C)/C=C\C(F)(F)F

Energy above the relaxed shape: 6.835 eV

C1: at (-3.213, 0.634, 0.689); force (4.330, 2.920, -3.136)
C2: at (-2.213, 1.109, -0.044); force (-14.738, -4.653, 10.436)
C3: at (-1.222, 1.356, -0.778); force (7.523, 1.750, -10.924)
N4: at (-0.122, 0.464, -0.669); force (1.139, -0.905, -1.213)
C5: at (-0.222, -0.996, -1.260); force (1.257, 1.294, 3.372)
C6: at (0.755, 0.913, 0.292); force (-0.855, 0.482, -0.597)
C7: at (1.574, 0.059, 0.875); force (4.592, 2.757, 5.936)
C8: at (2.066, -1.509, 1.007); force (-0.383, 11.712, -2.228)
F9: at (2.687, -1.470, -0.163); force (1.188, -3.682, -1.792)
F10: at (3.031, -1.492, 1.904); force (-0.915, -2.480, 1.084)
F11: at (0.932, -2.075, 1.046); force (-0.619, -4.842, 1.210)
H12: at (-4.109, 0.560, 1.370); force (1.701, 0.021, -1.249)
H13: at (-1.461, 1.294, -2.096); force (-0.110, 0.357, 3.320)
H14: at (-0.721, 2.332, -0.741); force (-0.834, 0.232, 0.242)
H15: at (-0.722, -0.879, -2.229); force (0.466, -0.509, 0.388)
H16: at (-0.771, -1.482, -0.453); force (-1.151, -0.332, -0.795)
H17: at (0.748, -1.641, -1.092); force (-1.517, 2.124, -1.655)
H18: at (0.729, 2.158, 0.552); force (0.175, -3.927, -0.834)
H19: at (2.264, 0.790, 1.591); force (-1.250, -2.320, -1.564)

Bond to hydrogen, length, relaxed length, force on H away from its neighbour:
C1–H12 1.128 1.063 -2.107
C3–H13 1.341 1.089 -3.260
C3–H14 1.098 1.089 -0.166
C5–H15 1.097 1.089 -0.610
C5–H16 1.090 1.092 0.139
C5–H17 1.177 1.083 -2.651
C6–H18 1.272 1.083 -4.017
C7–H19 1.234 1.078 -2.980